Enthalpies of isomers (computed, isolated molecules, 298.15 K)

**C10H16O2 (±0.9 kJ/mol)**

isomer: ΔH relative to the lowest isomer listed (kJ/mol)
- CC(C)(C)CC(=O)/C=C/[C@H]1CO1: 0
- CC(C)(C)CC(=O)/C=C\[C@H]1CO1: 4

**C10H14NOP (±2 kJ/mol)**

- CP(C)Cc1cccc(C(N)=O)c1: 0
- CP(C)c1cccc(CC(N)=O)c1: 10
- CC(=O)Nc1ccc(P(C)C)cc1: 23
- CC(=O)NC[P@](C)c1ccccc1: 36
- CNc1cccc(P(C)C)c1C=O: 93
- CP(C)c1cnc2c(c1)COCC2: 112
- CP(C)C[C@H](N=O)c1ccccc1: 287
- C#C[C@H]1CCO[C@@](C#N)(P(C)C)C1: 292

**C15H20N4 (±3 kJ/mol)**

- CCCc1c[nH]nc1Nc1nccc2c1CCCC2: 0
- c1ccc(C[C@H]2CC[C@H](CNc3cn[nH]n3)C2)cc1: 86
- c1cc2ncc(CCC[C@H]3CCCCN3)cc2nn1: 106

**C8H13NO (±0.8 kJ/mol)**

- CC#CC/C(=N\O)C(C)C: 0
- CC#CC/C(=N/O)C(C)C: 2